**Conformers (computed, isolated molecules, atoms numbered as in the SMILES, hydrogens last, machine-learned potential, ±0.4 kJ/mol)**

COC[C@H](C#N)CCCl:

{"conformer": "1", "shape": "C1-O2-C3-C4 179°; O2-C3-C4-C5 -176°; C3-C4-C7-C8 -180°; C4-C7-C8-Cl9 63°", "relative_energy_kj_per_mol": 0.00}
{"conformer": "2", "shape": "C1-O2-C3-C4 -175°; O2-C3-C4-C5 66°; C3-C4-C7-C8 -176°; C4-C7-C8-Cl9 64°", "relative_energy_kj_per_mol": 0.24}
{"conformer": "3", "shape": "C1-O2-C3-C4 -175°; O2-C3-C4-C5 72°; C3-C4-C7-C8 -53°; C4-C7-C8-Cl9 -58°", "relative_energy_kj_per_mol": 1.48}
{"conformer": "4", "shape": "C1-O2-C3-C4 72°; O2-C3-C4-C5 180°; C3-C4-C7-C8 -173°; C4-C7-C8-Cl9 65°", "relative_energy_kj_per_mol": 2.17}
{"conformer": "5", "shape": "C1-O2-C3-C4 -179°; O2-C3-C4-C5 -173°; C3-C4-C7-C8 -176°; C4-C7-C8-Cl9 179°", "relative_energy_kj_per_mol": 3.65}

C#C[C@]1(SC)[C@H]([C@@H](CCO)COC=C)CC[C@@H]2CCC[C@H]21:

{"conformer": "1", "shape": "C2-C3-S4-C5 30°; C3-C6-C7-C8 177°; C6-C7-C8-C9 -55°; C7-C8-C9-O10 -174°; C8-C9-O10-H32 57°; C2 on C3 equatorial; S4 on C3 axial; C7 on C6 axial; C18 on C17 equatorial; C20 on C21 equatorial", "relative_energy_kj_per_mol": 0.00}
{"conformer": "2", "shape": "C2-C3-S4-C5 -49°; C3-C6-C7-C8 132°; C6-C7-C8-C9 -75°; C7-C8-C9-O10 176°; C8-C9-O10-H32 179°; C2 on C3 equatorial; S4 on C3 axial; C7 on C6 axial; C18 on C17 equatorial; C20 on C21 equatorial", "relative_energy_kj_per_mol": 0.74}
{"conformer": "3", "shape": "C2-C3-S4-C5 -50°; C3-C6-C7-C8 -44°; C6-C7-C8-C9 -175°; C7-C8-C9-O10 -80°; C8-C9-O10-H32 -63°; C2 on C3 equatorial; S4 on C3 axial; C7 on C6 axial; C18 on C17 equatorial; C20 on C21 equatorial", "relative_energy_kj_per_mol": 2.31}
{"conformer": "4", "shape": "C2-C3-S4-C5 29°; C3-C6-C7-C8 176°; C6-C7-C8-C9 90°; C7-C8-C9-O10 96°; C8-C9-O10-H32 -48°; C2 on C3 equatorial; S4 on C3 axial; C7 on C6 axial; C18 on C17 equatorial; C20 on C21 equatorial", "relative_energy_kj_per_mol": 6.94}
{"conformer": "5", "shape": "C2-C3-S4-C5 -56°; C3-C6-C7-C8 57°; C6-C7-C8-C9 57°; C7-C8-C9-O10 180°; C8-C9-O10-H32 62°; C2 on C3 equatorial; S4 on C3 axial; C7 on C6 axial; C18 on C17 equatorial; C20 on C21 equatorial", "relative_energy_kj_per_mol": 11.91}

C#C[C@]1(SC)[C@H]2CCC[C@H]2CC[C@H]1[C@H](CCO)COC=C:

{"conformer": "1", "shape": "C2-C3-S4-C5 -35°; C12-C13-C14-C15 36°; C13-C14-C15-C16 144°; C14-C15-C16-O17 -62°; C15-C16-O17-H44 -31°", "relative_energy_kj_per_mol": 0.00}
{"conformer": "2", "shape": "C2-C3-S4-C5 -6°; C12-C13-C14-C15 71°; C13-C14-C15-C16 -179°; C14-C15-C16-O17 -60°; C15-C16-O17-H44 58°", "relative_energy_kj_per_mol": 9.47}
{"conformer": "3", "shape": "C2-C3-S4-C5 -6°; C12-C13-C14-C15 -146°; C13-C14-C15-C16 91°; C14-C15-C16-O17 -61°; C15-C16-O17-H44 178°", "relative_energy_kj_per_mol": 10.63}
{"conformer": "4", "shape": "C2-C3-S4-C5 -49°; C12-C13-C14-C15 12°; C13-C14-C15-C16 75°; C14-C15-C16-O17 63°; C15-C16-O17-H44 -81°", "relative_energy_kj_per_mol": 13.27}
{"conformer": "5", "shape": "C2-C3-S4-C5 32°; C12-C13-C14-C15 -54°; C13-C14-C15-C16 134°; C14-C15-C16-O17 59°; C15-C16-O17-H44 -179°", "relative_energy_kj_per_mol": 14.15}

C#C[C@]1(SC)[C@H]2CCC[C@H]2CC[C@H]1[C@@H](CCO)COC=C:

{"conformer": "1", "shape": "C2-C3-S4-C5 -28°; C12-C13-C14-C15 -52°; C13-C14-C15-C16 -58°; C14-C15-C16-O17 -172°; C15-C16-O17-H44 -178°", "relative_energy_kj_per_mol": 0.00}
{"conformer": "2", "shape": "C2-C3-S4-C5 -36°; C12-C13-C14-C15 -112°; C13-C14-C15-C16 61°; C14-C15-C16-O17 84°; C15-C16-O17-H44 -60°; C2 on C3 equatorial; S4 on C3 axial; C7 on C6 equatorial; C9 on C10 axial; C14 on C13 equatorial", "relative_energy_kj_per_mol": 0.05}
{"conformer": "3", "shape": "C2-C3-S4-C5 -31°; C12-C13-C14-C15 78°; C13-C14-C15-C16 -175°; C14-C15-C16-O17 56°; C15-C16-O17-H44 -81°", "relative_energy_kj_per_mol": 3.61}
{"conformer": "4", "shape": "C2-C3-S4-C5 -61°; C12-C13-C14-C15 -147°; C13-C14-C15-C16 -140°; C14-C15-C16-O17 -180°; C15-C16-O17-H44 65°; C2 on C3 axial; S4 on C3 equatorial; C7 on C6 axial; C9 on C10 equatorial; C14 on C13 axial", "relative_energy_kj_per_mol": 7.26}
{"conformer": "5", "shape": "C2-C3-S4-C5 -56°; C12-C13-C14-C15 -173°; C13-C14-C15-C16 53°; C14-C15-C16-O17 62°; C15-C16-O17-H44 -178°; C2 on C3 axial; S4 on C3 equatorial; C7 on C6 axial; C9 on C10 equatorial; C14 on C13 axial", "relative_energy_kj_per_mol": 13.74}